Bonds broken and formed, computed (isolated molecules, 298.15 K, bond dissociation enthalpies in kcal/mol, ±0.5 kcal/mol)

CCc1cccc(CCS)c1 + CCl -> CCCS + CCc1cccc(Cl)c1: ΔH 0.4 kcal/mol
  broken: C-C in CCc1cccc(CCS)c1 102.6, C-Cl in CCl 83.6
  formed: C-C in CCCS 88.8, C-Cl in CCc1cccc(Cl)c1 97.0

NC(=O)CC#CC1CO1 + Cl -> NC(=O)CC#CC1OC1Cl + [H][H]: ΔH 14.1 kcal/mol
  broken: C-H in NC(=O)CC#CC1CO1 104.0, Cl-H in Cl 103.0
  formed: C-Cl in NC(=O)CC#CC1OC1Cl 88.8, H-H in [H][H] 104.1